Tautomers, calculated (isolated molecules, 298.15 K, ±1.5 to 4 kJ/mol):

tautomer A: tautomer B, ΔH (A to B) (kJ/mol), ΔG (A to B) (kJ/mol)
- O=C(CCc1ccccc1)NCO: OCN=C(O)CCc1ccccc1, 57.8, 59.1
- O=C(CCc1ccccc1)NCO: OCNC(O)=CCc1ccccc1, 108.4, 107.1
- COC(CC(C)C)=NCC(C)=O: C=C(O)CN=C(CC(C)C)OC, 41.4, 43.8
- COC(CC(C)C)=NCC(C)=O: COC(CC(C)C)=NC=C(C)O, 5.8, 8.4
- CS(=O)(=O)c1cc(Cl)[nH]n1: CS(=O)(=O)c1cc(Cl)n[nH]1, -8.2, -7.9
- Sc1cnc(Cl)nc1: S=C1C=NC(Cl)=NC1, 110.8, 113.2
- C=NC(=O)CC(C)=O: C=NC(O)=CC(=C)O, 70.7, 77.5
- C=NC(=O)CC(C)=O: C=NC(=O)C=C(C)O, -12.1, -6.7
- C=NC(=O)CC(C)=O: C=NC(=O)CC(=C)O, 44.4, 49.0
- C=NC(=O)CC(C)=O: C=NC(O)=CC(C)=O, -2.9, 1.5
- CC(=O)c1ccc2ccc(CN)cc2n1: C=C(O)c1ccc2ccc(CN)cc2n1, 32.0, 35.4
- C#CNC(=S)NS(C)=O: C#CNC(S)=NS(C)=O, 15.2, 16.2
- C#CNC(=S)NS(C)=O: C#CN=C(S)NS(C)=O, 19.3, 19.7
- CP(CNC(=O)C1CCCCCC1)c1[nH]ncc1F: CP(CN=C(O)C1CCCCCC1)c1n[nH]cc1F, 64.3, 61.4
- CP(CNC(=O)C1CCCCCC1)c1[nH]ncc1F: CP(CNC(=O)C1CCCCCC1)c1n[nH]cc1F, 6.7, 1.0
- CP(CNC(=O)C1CCCCCC1)c1[nH]ncc1F: CP(CN=C(O)C1CCCCCC1)c1[nH]ncc1F, 57.5, 53.4
- CP(CNC(=O)C1CCCCCC1)c1[nH]ncc1F: CP(CNC(O)=C1CCCCCC1)c1[nH]ncc1F, 113.5, 107.4
- C#CCC=CNC(C)=O: C#CCC=CN=C(C)O, 49.2, 49.8
- C#CCC=CNC(C)=O: C#CCCC=NC(=C)O, 91.8, 95.1
- C#CCC=CNC(C)=O: C#CCCC=NC(C)=O, 24.7, 24.0
- C#CCC=CNC(C)=O: C#CCC=CNC(=C)O, 103.5, 103.4
- NC(=O)C1CCN(C(F)(F)F)C1: NC(O)=C1CCN(C(F)(F)F)C1, 96.7, 95.1
- NC(=O)C1CCN(C(F)(F)F)C1: N=C(O)C1CCN(C(F)(F)F)C1, 52.8, 55.2
- CSc1cc(NC(=O)C2CC(Cl)SCC2CO)ccc1C#N: CSc1cc(NC(O)=C2CC(Cl)SCC2CO)ccc1C#N, 91.1, 90.4
- CSc1cc(NC(=O)C2CC(Cl)SCC2CO)ccc1C#N: CSc1cc(N=C(O)C2CC(Cl)SCC2CO)ccc1C#N, 57.9, 57.4
- CC(=O)C(O)C(O)C=O: CC(O)C(O)=C(O)C=O, 18.3, 20.9
- CC(=O)C(O)C(O)C=O: C=C(O)C(O)C(O)C=O, 48.9, 52.8
- CC(=O)C(O)C(O)C=O: CC(O)C(=O)C(=O)CO, 17.3, 15.8
- CC(=O)C(O)C(O)C=O: CC(=O)C(=O)C(O)CO, 5.9, 4.4